**Computed tautomeric equilibria (gas phase, 298.15 K, machine-learned potential, ±0.5 kcal/mol)**

| tautomer A | tautomer B | ΔH (A to B) (kcal/mol) | ΔG (A to B) (kcal/mol) |
| --- | --- | --- | --- |
| CC(=O)n1cnc(NN)n1 | C=C(O)n1cnc(=NN)[nH]1 | 40.8 | 41.2 |
| CC(=O)n1cnc(NN)n1 | C=C(O)n1cnc(NN)n1 | 19.1 | 19.6 |
| CC(=O)n1cnc(NN)n1 | CC(=O)n1cnc(=NN)[nH]1 | 20.3 | 20.5 |